Conformers, computed (isolated molecules, atoms numbered as in the SMILES, hydrogens last, machine-learned potential, ±0.1 kcal/mol)

C1C[C@@H]2CSCOC[C@@H]2[C@H](OC2CC2)C1:

conformer,shape,energy above the lowest (kcal/mol)
1,C9-C10-O11-C12 58°; C10-O11-C12-C13 75°; C4 on C3 equatorial; C8 on C9 axial; O11 on C10 equatorial,0.00
2,C9-C10-O11-C12 69°; C10-O11-C12-C13 147°; C4 on C3 equatorial; C8 on C9 axial; O11 on C10 equatorial,2.83
3,C9-C10-O11-C12 160°; C10-O11-C12-C13 -78°; C4 on C3 axial; C8 on C9 equatorial; O11 on C10 axial,2.99
4,C9-C10-O11-C12 163°; C10-O11-C12-C13 -77°; C4 on C3 equatorial; C8 on C9 axial; O11 on C10 equatorial,3.08
5,C9-C10-O11-C12 165°; C10-O11-C12-C13 169°; C4 on C3 axial; C8 on C9 equatorial; O11 on C10 axial,3.41

C1C[C@@H]2CSCOC[C@H]2[C@@H](OC2CC2)C1:

conformer,shape,energy above the lowest (kcal/mol)
1,C9-C10-O11-C12 -165°; C10-O11-C12-C13 78°; C4 on C3 equatorial; C8 on C9 equatorial; O11 on C10 axial,0.00
2,C9-C10-O11-C12 -164°; C10-O11-C12-C13 -165°; C4 on C3 equatorial; C8 on C9 equatorial; O11 on C10 axial,0.35
3,C9-C10-O11-C12 -165°; C10-O11-C12-C13 146°; C4 on C3 equatorial; C8 on C9 equatorial; O11 on C10 axial,2.04
4,C9-C10-O11-C12 -165°; C10-O11-C12-C13 -97°; C4 on C3 equatorial; C8 on C9 equatorial; O11 on C10 axial,2.47
5,C9-C10-O11-C12 -170°; C10-O11-C12-C13 80°,4.42

C1C[C@@H]2CSCOC[C@H]2[C@H](OC2CC2)C1:

conformer,shape,energy above the lowest (kcal/mol)
1,C9-C10-O11-C12 161°; C10-O11-C12-C13 -79°; C4 on C3 equatorial; C8 on C9 equatorial; O11 on C10 equatorial,0.00
2,C9-C10-O11-C12 162°; C10-O11-C12-C13 166°; C4 on C3 equatorial; C8 on C9 equatorial; O11 on C10 equatorial,0.51
3,C9-C10-O11-C12 -58°; C10-O11-C12-C13 -92°; C4 on C3 equatorial; C8 on C9 equatorial; O11 on C10 equatorial,0.93
4,C9-C10-O11-C12 164°; C10-O11-C12-C13 166°; C4 on C3 equatorial; C8 on C9 equatorial; O11 on C10 equatorial,1.66
5,C9-C10-O11-C12 118°; C10-O11-C12-C13 149°; C4 on C3 equatorial; C8 on C9 equatorial; O11 on C10 equatorial,2.32

C1C[C@@H]2CSN[C@@H]2CN1:

conformer,shape,energy above the lowest (kcal/mol)
1,C4 on C3 equatorial; N6 on C7 axial,0.00
2,C4 on C3 axial; N6 on C7 equatorial,2.07
3,C4 on C3 equatorial; N6 on C7 axial,6.55

C1C[C@@H]2CSS[C@@H]2C1:

conformer,shape,energy above the lowest (kcal/mol)
1,differs in other angles,0.00
2,differs in other angles,3.74

C1C[C@@H]2CSc3n[nH]nc3[C@@H]2O1:

conformer,shape,energy above the lowest (kcal/mol)
1,differs in other angles,0.00
2,differs in other angles,1.49